# Conformers, calculated (isolated molecules, atoms numbered as in the SMILES, hydrogens last, ±0.4 kJ/mol)

## N#Cc1cc(C(N)=O)nnc1C#N

| conformer | shape | energy above the lowest (kJ/mol) |
| --- | --- | --- |
| 1 | C4-C5-C6-N7 179°; C5-C6-N7-H15 1° | 0.0 |
| 2 | C4-C5-C6-N7 -52°; C5-C6-N7-H15 -23° | 40.4 |

## CC(=O)Oc1cccc(/C=C/CCN)c1

| conformer | shape | energy above the lowest (kJ/mol) |
| --- | --- | --- |
| 1 | C1-C2-O4-C5 -179°; C2-O4-C5-C6 59°; C8-C9-C10-C11 166°; C10-C11-C12-C13 111°; C11-C12-C13-N14 -66° | 0.0 |
| 2 | C1-C2-O4-C5 179°; C2-O4-C5-C6 118°; C8-C9-C10-C11 -17°; C10-C11-C12-C13 110°; C11-C12-C13-N14 -66° | 0.3 |
| 3 | C1-C2-O4-C5 -180°; C2-O4-C5-C6 122°; C8-C9-C10-C11 8°; C10-C11-C12-C13 111°; C11-C12-C13-N14 -67° | 0.7 |
| 4 | C1-C2-O4-C5 179°; C2-O4-C5-C6 -62°; C8-C9-C10-C11 8°; C10-C11-C12-C13 110°; C11-C12-C13-N14 -64° | 1.4 |
| 5 | C1-C2-O4-C5 -178°; C2-O4-C5-C6 61°; C8-C9-C10-C11 11°; C10-C11-C12-C13 -112°; C11-C12-C13-N14 64° | 1.4 |

## CS[C@@H]1C[C@H](C(=O)c2nnn[nH]2)CCO1

| conformer | shape | energy above the lowest (kJ/mol) |
| --- | --- | --- |
| 1 | C1-S2-C3-C4 -174°; C4-C5-C6-O7 -17°; C5-C6-C8-N9 -4°; S2 on C3 equatorial; C6 on C5 equatorial | 0.0 |
| 2 | C1-S2-C3-C4 64°; C4-C5-C6-O7 -103°; C5-C6-C8-N9 6°; S2 on C3 equatorial; C6 on C5 equatorial | 3.9 |
| 3 | C1-S2-C3-C4 -174°; C4-C5-C6-O7 117°; C5-C6-C8-N9 -1°; S2 on C3 equatorial; C6 on C5 equatorial | 7.0 |
| 4 | C1-S2-C3-C4 62°; C4-C5-C6-O7 120°; C5-C6-C8-N9 -1°; S2 on C3 equatorial; C6 on C5 equatorial | 7.9 |
| 5 | C1-S2-C3-C4 -73°; C4-C5-C6-O7 -16°; C5-C6-C8-N9 -5°; S2 on C3 equatorial; C6 on C5 equatorial | 12.0 |